**Reaction enthalpies from bond strengths (computed, gas phase, 298.15 K, bond dissociation enthalpies in kJ/mol, from a machine-learned potential, ±2 kJ/mol)**

CN(C)C(N)C(=O)O + Cl → O=C(O)Cl + CN(C)CN
Broken: C-C in CN(C)C(N)C(=O)O 350, Cl-H in Cl 431
Formed: C-Cl in O=C(O)Cl 352, C-H in CN(C)CN 386
ΔH = 781 - 738 = 43 kJ/mol